## Calculated reaction energies (isolated molecules, 298.15 K, machine-learned potential, ±0.7 kcal/mol)

reaction: ΔH (kcal/mol)
COc1cc(CO)on1 + methane (C) ⇌ methanol (CO) + COc1cc(C)on1: 1.7
COc1cc(Cc2ccccc2)no1 + nitric acid (O[N+](=O)[O-]) ⇌ COc1cc(Cc2ccc([N+](=O)[O-])cc2)no1 + water (O): -30.7
COc1cc(F)on1 + chlorine (ClCl) ⇌ Fc1cc(OCCl)no1 + hydrogen chloride (Cl): -27.6
COc1cc(N(C)C)on1 + chlorine (ClCl) ⇌ COc1noc(N(C)C)c1Cl + hydrogen chloride (Cl): -22.6
COc1cc(O)on1 + nitric acid (O[N+](=O)[O-]) ⇌ COc1noc(O)c1[N+](=O)[O-] + water (O): -28.5
COc1cc(OC(C)=O)no1 + chlorine (ClCl) ⇌ COc1onc(OC(C)=O)c1Cl + hydrogen chloride (Cl): -22.7
COc1cc(S(C)=O)no1 + chlorine (ClCl) ⇌ CS(=O)c1cc(OCCl)on1 + hydrogen chloride (Cl): -27.7
COc1cc(SC)on1 + chlorine (ClCl) ⇌ CSc1cc(OCCl)no1 + hydrogen chloride (Cl): -28.2